Proton affinities (computed, isolated molecules, 298.15 K, machine-learned potential, ±0.5 kcal/mol)

CCc1ncc(C)cn1:

| ion formed | atom | proton affinity (kcal/mol) |
| --- | --- | --- |
| CCc1ncc(C)c[nH+]1 | N | 222.3 |

C=CC1CCCC1N:

| ion formed | atom | proton affinity (kcal/mol) |
| --- | --- | --- |
| C=CC1CCCC1[NH3+] | N | 223.8 |

O=C(O)CC(Cl)CCCO:

| ion formed | atom | proton affinity (kcal/mol) |
| --- | --- | --- |
| O=C(O)CC(Cl)CCC[OH2+] | O | 208.0 |
| OCCCC(Cl)CC(O)=[OH+] | O | 207.6 |